Reaction enthalpies from bond strengths (computed, gas phase, 298.15 K, bond dissociation enthalpies in kcal/mol, ±0.6 kcal/mol):

COc1ccc2ccc(C)nc2c1 + Br -> Cc1ccc2ccc(Br)cc2n1 + CO
Broken: C-O in COc1ccc2ccc(C)nc2c1 103.1, Br-H in Br 87.2
Formed: C-Br in Cc1ccc2ccc(Br)cc2n1 82.0, O-H in CO 104.7
ΔH = 190.3 - 186.7 = 3.6 kcal/mol